Calculated positions (Å) and forces (eV/Å, ±0.009), distorted molecules. Atoms in the order of the SMILES, hydrogens last

## COC(CC(C)=O)(OC)[C@H]1CO1

Energy above the relaxed shape: 0.406 eV

atom x y z Fx Fy Fz
C1 -1.803 -1.181 1.141 -0.969 0.894 1.747
O2 -0.621 -0.427 1.080 0.507 0.412 -0.872
C3 -0.424 0.330 -0.124 -0.827 0.155 0.851
C4 0.964 0.890 0.000 1.361 -1.369 -0.512
C5 2.160 -0.116 -0.132 0.138 1.415 -2.342
C6 2.292 -1.205 0.841 -0.502 -0.686 1.113
O7 2.960 0.064 -1.066 -1.186 -0.396 1.766
O8 -1.386 1.405 -0.198 0.441 -1.293 -0.014
C9 -1.373 2.270 0.930 -1.259 1.445 -1.767
C10 -0.695 -0.501 -1.371 -1.152 0.759 1.573
C11 0.161 -0.478 -2.507 -0.085 0.125 -3.386
O12 0.208 -1.557 -1.623 0.159 -0.972 0.773
H13 -1.795 -2.037 0.524 0.131 -0.929 -0.876
H14 -1.880 -1.521 2.198 -0.002 0.227 -0.738
H15 -2.690 -0.555 0.921 0.382 -0.318 0.024
H16 1.123 1.615 -0.764 0.063 0.577 -0.510
H17 1.099 1.347 0.953 -0.173 0.398 0.826
H18 1.506 -1.960 0.651 0.391 0.346 -0.074
H19 3.271 -1.657 0.750 0.094 -0.074 0.096
H20 2.084 -0.853 1.874 0.299 -0.140 -0.620
H21 -0.518 2.933 0.833 0.024 0.237 0.329
H22 -2.327 2.874 0.806 1.244 -0.658 0.408
H23 -1.366 1.754 1.852 -0.012 -0.592 0.918
H24 -1.762 -0.717 -1.473 0.373 -0.077 -0.193
H25 1.055 0.120 -2.588 0.073 0.149 0.280
H26 -0.291 -0.735 -3.512 0.488 0.366 1.202

## CCC[C@](O)(OC)OC(C)=O

Energy above the relaxed shape: 0.352 eV

atom x y z Fx Fy Fz
C1 -2.864 1.865 -0.877 0.380 0.230 -0.233
C2 -1.357 1.796 -0.618 -0.054 -0.986 -2.563
C3 -0.979 0.366 -0.323 0.927 -0.853 2.208
C4 0.542 0.192 -0.069 0.017 0.359 1.624
O5 1.035 0.938 1.003 -0.268 0.092 -0.264
O6 1.245 0.500 -1.154 -0.796 0.363 -1.597
C7 2.651 0.515 -1.104 -0.487 -1.172 1.099
O8 0.852 -1.229 0.202 -0.241 -0.326 -0.697
C9 0.485 -1.765 1.352 0.230 -0.287 0.608
C10 0.771 -3.261 1.408 0.254 1.196 0.879
O11 0.027 -1.115 2.269 -0.253 -0.363 0.225
H12 -3.416 1.566 -0.004 -0.234 -0.266 0.427
H13 -3.155 2.881 -1.087 -0.171 0.365 -0.206
H14 -3.184 1.234 -1.716 0.237 0.129 0.200
H15 -1.054 2.405 0.191 0.251 0.783 0.749
H16 -0.788 2.091 -1.555 -0.662 -0.024 1.152
H17 -1.502 0.021 0.634 0.664 0.370 -1.247
H18 -1.194 -0.353 -1.089 -0.476 -0.087 -0.632
H19 0.591 0.601 1.793 0.006 -0.071 0.028
H20 2.961 0.722 -2.084 0.511 0.434 -1.146
H21 2.986 1.210 -0.382 0.441 0.969 0.486
H22 3.017 -0.456 -0.798 0.139 -0.336 -0.061
H23 1.829 -3.411 1.250 0.291 -0.003 0.026
H24 0.479 -3.663 2.380 -0.032 0.109 -0.289
H25 0.275 -3.732 0.604 -0.675 -0.625 -0.777

## CC=C=C[Si](C)(C)C

Energy above the relaxed shape: 0.250 eV

atom x y z Fx Fy Fz
C1 -0.499 -1.676 3.142 0.104 -1.148 0.590
C2 -0.821 -0.339 2.558 0.298 0.303 1.641
C3 -1.071 -0.125 1.313 -0.461 0.244 -2.306
C4 -1.277 0.048 0.012 0.161 0.218 1.025
Si5 0.177 0.457 -1.118 -1.457 -0.007 -0.732
C6 1.728 0.426 -0.143 0.785 -1.754 -0.116
C7 0.156 -0.823 -2.518 1.130 0.893 0.859
C8 -0.123 2.186 -1.851 0.927 -1.230 -1.205
H9 -1.241 -1.942 3.933 0.585 0.220 -0.463
H10 -0.538 -2.503 2.393 0.115 0.783 0.449
H11 0.515 -1.676 3.620 -0.850 -0.006 -0.408
H12 -0.850 0.509 3.261 0.061 -0.386 -0.410
H13 -2.327 0.047 -0.305 0.377 -0.112 -0.128
H14 1.937 -0.603 0.288 -0.341 1.188 -0.380
H15 1.700 1.139 0.650 0.057 0.460 0.614
H16 2.571 0.649 -0.801 0.006 0.106 0.082
H17 -0.766 -0.798 -3.052 -0.598 0.063 -0.503
H18 1.008 -0.603 -3.175 -0.309 -0.205 -0.091
H19 0.289 -1.801 -2.086 0.077 -0.459 0.052
H20 -1.057 2.214 -2.426 0.157 0.092 0.300
H21 0.712 2.395 -2.579 -0.747 0.015 0.744
H22 -0.117 2.901 -1.059 -0.080 0.720 0.382

## C=C(C)/C(C)=C\CC#N

Energy above the relaxed shape: 10.806 eV

atom x y z Fx Fy Fz
C1 0.923 1.182 1.031 -5.940 -1.035 -0.770
C2 0.717 -0.157 0.882 -7.132 7.747 -3.201
C3 1.548 -1.058 1.192 8.315 -9.979 7.639
C4 -0.706 -0.715 -0.154 6.203 -8.601 18.907
C5 -1.403 -1.731 0.571 -1.716 -2.970 -1.985
C6 -0.660 0.047 -0.978 -5.229 11.576 -18.086
C7 -0.003 1.228 -1.669 -9.921 -2.861 -5.929
C8 -0.862 2.428 -1.714 -0.851 6.114 1.344
N9 -1.200 3.611 -1.625 1.325 -6.285 -0.657
H10 1.487 1.538 1.786 2.672 0.990 1.940
H11 -0.083 1.772 0.995 1.998 -0.514 -0.745
H12 2.651 -0.884 1.652 -2.544 0.752 -0.011
H13 1.964 -1.546 0.417 0.644 -2.307 -3.295
H14 1.126 -2.071 1.951 0.879 2.943 -2.143
H15 -1.786 -1.598 1.613 0.950 0.382 -0.941
H16 -2.329 -1.746 -0.121 0.686 -1.120 1.155
H17 -0.750 -2.730 0.462 -1.841 1.982 0.428
H18 -1.812 -0.251 -1.555 2.367 1.269 0.162
H19 -0.112 1.072 -3.232 0.749 -0.150 4.070
H20 0.850 1.489 -1.429 8.385 2.066 2.121

## C[Si](C)(C)c1ccc([C@H]2CO2)[nH]1

Energy above the relaxed shape: 6.108 eV

atom x y z Fx Fy Fz
C1 0.277 1.154 -2.924 5.193 2.434 4.296
Si2 0.041 1.617 -0.955 -2.395 -1.412 -1.551
C3 0.697 3.288 -0.430 5.429 -5.601 -1.849
C4 -1.861 1.661 -0.906 0.550 5.309 4.350
C5 0.469 0.170 0.186 5.670 9.887 0.874
C6 1.579 0.357 1.133 -2.028 -5.932 0.641
C7 1.698 -1.078 1.866 -7.326 4.176 -8.999
C8 0.550 -1.811 1.053 6.988 -0.733 6.910
C9 0.231 -3.221 1.356 0.360 -0.735 2.913
C10 -1.208 -3.471 1.869 2.449 -3.246 -0.066
O11 -0.715 -3.748 0.571 -1.846 -1.121 -2.835
N12 -0.068 -0.934 0.328 -6.204 -7.424 -3.729
H13 -0.105 2.045 -3.409 0.329 -0.396 -0.719
H14 1.522 0.955 -2.867 -3.128 1.096 -0.966
H15 -0.072 0.219 -3.100 -1.683 -2.422 -0.854
H16 0.471 3.998 -1.094 -0.786 2.877 -2.351
H17 0.531 3.472 0.530 -0.932 1.047 3.959
H18 1.941 3.026 -0.496 -3.135 1.139 0.100
H19 -2.406 0.873 -1.135 -2.108 -4.160 -1.254
H20 -2.360 2.492 -1.426 0.582 -0.032 -0.387
H21 -2.299 1.951 0.227 1.423 -0.877 -2.439
H22 2.154 1.216 1.369 0.280 0.607 -0.150
H23 2.354 -1.331 2.547 2.938 -1.681 3.188
H24 1.004 -4.023 1.786 -1.217 2.397 -1.128
H25 -1.514 -4.424 2.361 0.471 1.112 0.013
H26 -1.814 -2.662 1.917 -1.827 2.286 0.278
H27 -0.832 -1.355 -0.352 1.953 1.407 1.754

## O=C(C[N+](=O)[O-])O/N=C\c1cccs1

Energy above the relaxed shape: 1.036 eV

atom x y z Fx Fy Fz
O1 -2.235 -1.008 1.830 -0.055 -0.011 0.016
C2 -1.737 -0.033 1.363 0.245 0.231 0.105
C3 -2.206 1.386 1.608 2.795 2.100 1.820
N4 -3.381 1.321 2.517 0.248 0.152 0.241
O5 -3.156 1.364 3.714 -0.089 -0.041 0.005
O6 -4.477 1.226 1.993 0.035 -0.010 -0.088
O7 -0.662 -0.163 0.537 0.001 -0.002 -0.009
N8 -0.173 1.079 0.064 0.016 -0.002 -0.058
C9 0.836 0.885 -0.706 -0.028 -0.027 0.027
C10 1.491 -0.328 -1.127 0.031 -0.012 -0.018
C11 2.574 -0.326 -1.984 -0.017 -0.008 0.021
C12 3.058 -1.620 -2.264 -0.007 -0.037 -0.003
C13 2.333 -2.586 -1.615 0.013 0.027 -0.003
S14 1.073 -1.937 -0.670 -0.004 0.010 -0.008
H15 -1.204 2.149 2.241 -3.352 -2.572 -2.124
H16 -2.520 1.858 0.684 0.166 0.180 0.083
H17 1.247 1.810 -1.093 0.002 0.008 -0.010
H18 2.994 0.583 -2.386 0.003 0.016 -0.005
H19 3.895 -1.832 -2.910 -0.005 0.006 0.006
H20 2.480 -3.652 -1.648 0.001 -0.005 0.000

## CN(/C=C/C=O)CC1CC1

Energy above the relaxed shape: 10.113 eV

atom x y z Fx Fy Fz
C1 0.423 1.359 -1.253 9.687 -12.371 13.337
N2 -0.420 0.658 -0.241 12.352 6.990 2.895
C3 -1.485 0.265 -0.531 -13.298 -4.938 -2.733
C4 -2.149 0.077 -1.846 -1.668 -0.263 7.060
C5 -3.519 -0.429 -1.938 3.250 0.018 0.690
O6 -4.065 -0.664 -3.001 -0.955 -0.069 0.687
C7 0.407 0.411 1.173 -8.201 7.614 0.485
C8 1.159 -0.682 0.986 -6.718 -6.957 2.081
C9 2.481 -0.732 1.008 8.170 5.632 -8.563
C10 2.103 -0.839 2.301 -1.589 12.429 -0.393
H11 1.275 1.888 -0.741 -1.114 -0.491 -0.725
H12 0.831 0.307 -1.700 0.279 2.667 0.171
H13 0.081 1.745 -1.923 -7.908 8.295 -12.870
H14 -2.039 0.040 0.408 -0.438 -0.644 -0.714
H15 -1.469 0.293 -2.500 2.855 1.090 -4.954
H16 -3.770 -0.715 -0.852 -1.122 0.135 -1.252
H17 -0.727 0.379 1.890 3.648 -0.413 -1.607
H18 0.912 1.446 1.501 -0.875 -2.352 -1.017
H19 0.374 -1.603 0.696 2.677 1.934 0.834
H20 2.818 0.360 0.380 -0.022 -2.544 2.577
H21 2.917 -1.391 0.338 1.187 -1.930 -0.210
H22 2.118 -1.666 2.593 0.091 -12.178 5.249
H23 2.182 0.062 2.996 -0.290 -1.652 -1.027

## ClCCOCOCc1ccccc1

Energy above the relaxed shape: 0.597 eV

atom x y z Fx Fy Fz
Cl1 -3.144 -0.586 0.156 0.014 -0.104 -0.075
C2 -1.916 -1.444 1.136 -1.492 -0.344 1.128
C3 -1.566 -2.787 0.573 -1.289 -0.467 -0.330
O4 -1.025 -2.787 -0.712 1.898 0.612 -0.338
C5 0.390 -2.580 -0.684 -0.354 1.286 -2.121
O6 0.804 -1.272 -0.254 -1.084 -1.093 -1.081
C7 0.381 -0.297 -1.235 1.484 2.193 2.569
C8 0.680 1.092 -0.558 0.927 -1.756 -0.585
C9 -0.331 1.997 -0.382 -0.825 -0.490 -0.343
C10 -0.116 3.233 0.182 2.255 0.512 1.266
C11 1.189 3.532 0.666 0.292 -1.841 -1.690
C12 2.282 2.600 0.438 -1.011 2.013 1.239
C13 1.988 1.393 -0.122 0.557 -1.376 -0.910
H14 -1.086 -0.798 1.192 0.914 0.665 0.200
H15 -2.388 -1.593 2.150 0.612 0.211 -1.015
H16 -0.914 -3.291 1.275 0.245 -0.226 0.270
H17 -2.484 -3.362 0.429 0.035 -0.021 0.507
H18 0.741 -2.745 -1.755 -0.497 0.129 1.271
H19 0.846 -3.266 -0.027 0.541 -0.766 0.875
H20 -0.664 -0.314 -1.426 -0.862 -0.483 -0.333
H21 0.989 -0.375 -2.114 0.180 -0.326 -0.682
H22 -1.318 1.675 -0.674 -0.255 0.219 -0.127
H23 -0.902 3.939 0.327 -0.397 0.277 0.011
H24 1.424 4.479 1.060 0.045 0.934 0.555
H25 3.315 2.850 0.770 -1.025 -0.187 -0.312
H26 2.824 0.673 -0.272 -0.906 0.430 0.051